# Computed enthalpies of isomers (isolated molecules, 298.15 K)

## C6H10N2O2 (±0.2 kcal/mol)

isomer: ΔH relative to the lowest isomer listed (kcal/mol)
CO/C(CO)=N/CCC#N: 0.0
CO/C(CO)=N\CCC#N: 1.0

## C12H16 (±0.2 kcal/mol)

C1=C[C@H](C2CC2)C=C[C@H]1C1CC1: 0.0
C1=C[C@H](C2CC2)C=C[C@@H]1C1CC1: 0.0

## C12H14N4O2S2 (±0.3 kcal/mol)

O=S(=O)(Nc1cncs1)[C@@H]1CCC[C@@H]2c3[nH]cnc3[C@@H]21: 0.0
O=S(=O)(Nc1cncs1)[C@@H]1CCC[C@H]2c3[nH]cnc3[C@@H]12: 0.6
O=S(=O)(Nc1cncs1)[C@@H]1CCC[C@H]2c3[nH]cnc3[C@H]12: 13.1
O=S(=O)(Nc1cncs1)[C@@H]1CCC[C@@H]2c3[nH]cnc3[C@H]21: 15.2

## C8H10N4O4S (±0.7 kcal/mol)

O=C(OCC(=O)[C@@H]1CNCSC1)c1nnon1: 0.0
O=C(N[C@@]1([N+](=O)[O-])CCCSC1)c1cnno1: 18.1

## C7H8N2O2S (±0.5 kcal/mol)

CC(=O)NC(=O)Nc1cccs1: 0.0
CSc1cc(C(N)=O)cc(O)n1: 4.0
CC(=O)Nc1nc(C(C)=O)cs1: 8.8
COC(=O)c1ccnc(SC)n1: 24.7
O/N=C\[C@@H]1CCc2ncoc2S1: 70.9
C=CNc1cc(SCC=O)on1: 82.9

## C16H17N3O2 (±0.3 kcal/mol)

O=C(O/C=C/C1CCNCC1)c1cccc2nnccc12: 0.0
O=C(O/C=C\C1CCNCC1)c1cccc2nnccc12: 1.3